Geometry, computed (isolated molecules, Å, at the energy minimum)

30
C14H14N2
H -0.6609 0.0998 0.2031
C -0.6896 -1.5740 -2.7533
N -1.5461 2.8768 3.2649
H 0.1897 -0.0138 3.3129
C 1.5484 -1.4112 0.9135
H 1.9379 -3.0209 -1.1584
H 1.5012 1.0042 0.1106
N 1.9544 -0.4307 1.6205
H -1.6718 1.1901 4.4271
C 1.7036 0.9306 1.1835
C -1.4518 -1.6294 -4.0462
H -1.9111 -0.0297 -1.8999
C 0.5754 1.5905 1.9354
H 1.8378 -2.3982 1.2731
C -0.0943 0.9754 2.9852
H -2.5251 -1.5747 -3.8704
C 0.1586 2.8696 1.5708
C 0.3984 -2.4134 -2.5211
H 0.6412 3.3975 0.7585
C -1.1370 1.6553 3.6088
H -1.1809 -0.7915 -4.6894
C -0.8913 3.4620 2.2560
C 0.7632 -1.4212 -0.3430
C -1.0527 -0.6724 -1.7518
C 1.1059 -2.3489 -1.3275
H -1.2292 4.4534 1.9831
H 2.6162 1.4958 1.3829
H 0.6876 -3.1322 -3.2766
C -0.3385 -0.5900 -0.5646
H -1.2393 -2.5487 -4.5877

Structure: Cc1ccc(/C=N\Cc2ccncc2)cc1

33
C13H19N
H 1.0404 -0.3868 2.4518
C -3.2340 0.3035 1.7801
C 1.5022 -1.2467 -0.4086
H -1.9142 3.3725 1.3106
H 4.0601 -1.9357 -2.5587
C 0.4471 -0.6354 1.5690
H 1.8806 1.0509 -1.8831
C -3.2034 1.6843 1.6233
H 1.9320 -1.4121 -3.7847
N 1.2495 -0.3055 0.3999
C 1.3842 -1.4789 -2.8441
H 1.1425 -2.2702 -0.2226
C -2.0590 -0.4467 1.7557
H 0.5111 -0.8297 -2.9076
C 3.5009 -1.9952 -1.6244
H 1.0382 -2.5072 -2.7275
H 3.1953 -3.0327 -1.4801
C 2.2875 -1.0638 -1.6794
H 3.2992 0.4811 -2.7804
H 0.1620 2.0437 1.2626
C -0.8267 0.1693 1.5810
C -4.4638 2.5024 1.6426
H -5.3389 1.8697 1.7764
H 4.1674 -1.7173 -0.8079
C 2.7367 0.3794 -1.8514
H -4.4454 3.2295 2.4544
H -2.1079 -1.5221 1.8716
C -1.9608 2.2983 1.4401
H 3.3692 0.6913 -1.0222
H 0.2077 -1.7051 1.6153
H -4.5850 3.0552 0.7111
H -4.1844 -0.1962 1.9175
C -0.7903 1.5561 1.4193

Structure: Cc1ccc(C/N=C/C(C)(C)C)cc1